Proton affinities, computed (gas phase, 298.15 K, machine-learned potential, ±0.02 eV)

COc1ccc2c(C=O)c[nH]c2c1:

ion formed	atom	proton affinity (eV)
COc1ccc2c(C=[OH+])c[nH]c2c1	O	9.475
C[OH+]c1ccc2c(C=O)c[nH]c2c1	O	8.234

O=C1CCC1c1ccc([N+](=O)[O-])cc1:

ion formed	atom	proton affinity (eV)
O=[N+]([O-])c1ccc(C2CCC2=[OH+])cc1	O	8.231

C=Cc1ccc(S)cn1:

ion formed	atom	proton affinity (eV)
C=Cc1ccc(S)c[nH+]1	N	9.701
C=Cc1ccc([SH2+])cn1	S	8.044

COc1ccc(C(C)=O)c2c1NCC2C:

ion formed	atom	proton affinity (eV)
COc1ccc(C(C)=O)c2c1[NH2+]CC2C	N	9.740
COc1ccc(C(C)=[OH+])c2c1NCC2C	O	9.444
C[OH+]c1ccc(C(C)=O)c2c1NCC2C	O	8.239

CP(C)C1(NC(=O)c2cccc3c2CCCCN3)CCCCC1:

ion formed	atom	proton affinity (eV)
C[PH+](C)C1(NC(=O)c2cccc3c2CCCCN3)CCCCC1	P	10.644
CP(C)C1(NC(=[OH+])c2cccc3c2CCCCN3)CCCCC1	O	10.040
CP(C)C1(NC(=O)c2cccc3c2CCCC[NH2+]3)CCCCC1	N	9.877

OCc1cc2ccccc2o1:

ion formed	atom	proton affinity (eV)
[OH2+]Cc1cc2ccccc2o1	O	8.233